**Computed conformers (gas phase, atoms numbered as in the SMILES, hydrogens last, from a machine-learned potential, ±0.004 eV)**

CC(=O)CC[C@H](O)[C@H](O)[S@](C)=O:

{"conformer": "1", "shape": "C1-C2-C4-C5 178°; C2-C4-C5-C6 88°; C4-C5-C6-O7 53°; C5-C6-O7-H21 -177°; C5-C6-C8-O9 -55°; hydrogen bond O7-H···O12 1.84 Å; hydrogen bond O9-H···O3 1.84 Å", "relative_energy_ev": 0.000}
{"conformer": "2", "shape": "C1-C2-C4-C5 172°; C2-C4-C5-C6 -72°; C4-C5-C6-O7 -66°; C5-C6-O7-H21 -68°; C5-C6-C8-O9 174°; hydrogen bond O7-H···O12 1.92 Å; hydrogen bond O9-H···O7 2.09 Å", "relative_energy_ev": 0.021}
{"conformer": "3", "shape": "C1-C2-C4-C5 163°; C2-C4-C5-C6 71°; C4-C5-C6-O7 -84°; C5-C6-O7-H21 40°; C5-C6-C8-O9 -62°; hydrogen bond O7-H···O3 1.80 Å; hydrogen bond O9-H···O12 1.93 Å", "relative_energy_ev": 0.044}
{"conformer": "4", "shape": "C1-C2-C4-C5 171°; C2-C4-C5-C6 69°; C4-C5-C6-O7 -87°; C5-C6-O7-H21 40°; C5-C6-C8-O9 -63°; hydrogen bond O7-H···O3 1.82 Å; hydrogen bond O9-H···O12 1.93 Å", "relative_energy_ev": 0.047}
{"conformer": "5", "shape": "C1-C2-C4-C5 -174°; C2-C4-C5-C6 -179°; C4-C5-C6-O7 -62°; C5-C6-O7-H21 -70°; C5-C6-C8-O9 175°; hydrogen bond O7-H···O12 1.90 Å; hydrogen bond O9-H···O7 2.09 Å", "relative_energy_ev": 0.071}

CC(=O)CC[C@H](O)[C@H](O)[S@@](C)=O:

{"conformer": "1", "shape": "C1-C2-C4-C5 -170°; C2-C4-C5-C6 -65°; C4-C5-C6-O7 86°; C5-C6-O7-H21 -42°; C5-C6-C8-O9 -61°; hydrogen bond O7-H···O3 1.83 Å; hydrogen bond O9-H···O12 1.89 Å", "relative_energy_ev": 0.000}
{"conformer": "2", "shape": "C1-C2-C4-C5 -97°; C2-C4-C5-C6 -50°; C4-C5-C6-O7 -48°; C5-C6-O7-H21 74°; C5-C6-C8-O9 -66°; hydrogen bond O7-H···O3 2.03 Å; hydrogen bond O9-H···O12 1.91 Å", "relative_energy_ev": 0.041}
{"conformer": "3", "shape": "C1-C2-C4-C5 163°; C2-C4-C5-C6 76°; C4-C5-C6-O7 -79°; C5-C6-O7-H21 28°; C5-C6-C8-O9 174°; hydrogen bond O7-H···O3 1.78 Å; hydrogen bond O9-H···O7 2.01 Å", "relative_energy_ev": 0.102}
{"conformer": "4", "shape": "C1-C2-C4-C5 -98°; C2-C4-C5-C6 -51°; C4-C5-C6-O7 -46°; C5-C6-O7-H21 76°; C5-C6-C8-O9 179°; hydrogen bond O7-H···O3 1.99 Å; hydrogen bond O9-H···O7 2.08 Å", "relative_energy_ev": 0.144}
{"conformer": "5", "shape": "C1-C2-C4-C5 172°; C2-C4-C5-C6 -175°; C4-C5-C6-O7 61°; C5-C6-O7-H21 -178°; C5-C6-C8-O9 -47°; hydrogen bond O7-H···O12 1.91 Å", "relative_energy_ev": 0.174}

CC(=O)CC[C@H](O)[C@@H](O)[S@@](C)=O:

{"conformer": "1", "shape": "C1-C2-C4-C5 174°; C2-C4-C5-C6 88°; C4-C5-C6-O7 56°; C5-C6-O7-H21 -171°; C5-C6-C8-O9 173°; hydrogen bond O7-H···O9 2.20 Å; hydrogen bond O9-H···O12 1.85 Å", "relative_energy_ev": 0.000}
{"conformer": "2", "shape": "C1-C2-C4-C5 -161°; C2-C4-C5-C6 69°; C4-C5-C6-O7 -11°; C5-C6-O7-H21 -169°; C5-C6-C8-O9 64°; hydrogen bond O7-H···O12 1.82 Å; hydrogen bond O9-H···O3 1.89 Å", "relative_energy_ev": 0.091}
{"conformer": "3", "shape": "C1-C2-C4-C5 -53°; C2-C4-C5-C6 -77°; C4-C5-C6-O7 -175°; C5-C6-O7-H21 179°; C5-C6-C8-O9 69°; hydrogen bond O7-H···O12 1.88 Å; hydrogen bond O9-H···O7 2.11 Å", "relative_energy_ev": 0.094}
{"conformer": "4", "shape": "C1-C2-C4-C5 -91°; C2-C4-C5-C6 180°; C4-C5-C6-O7 -60°; C5-C6-O7-H21 178°; C5-C6-C8-O9 73°; hydrogen bond O7-H···O12 1.90 Å; hydrogen bond O9-H···O7 2.08 Å", "relative_energy_ev": 0.097}
{"conformer": "5", "shape": "C1-C2-C4-C5 177°; C2-C4-C5-C6 -66°; C4-C5-C6-O7 74°; C5-C6-O7-H21 -19°; C5-C6-C8-O9 -49°; hydrogen bond O7-H···O3 1.82 Å; hydrogen bond O9-H···O12 1.81 Å", "relative_energy_ev": 0.101}